Enthalpies of isomers of C17H26N2O2, computed (isolated molecules, 298.15 K, ±0.3 kcal/mol):

| isomer | ΔH relative to the lowest isomer listed (kcal/mol) |
| --- | --- |
| OCC[C@H]1CC[C@H]([C@H](O)C2CNCNC2)c2ccccc21 | 1.8 |
| OCC[C@H]1CC[C@@H]([C@@H](O)C2CNCNC2)c2ccccc21 | 4.1 |
| OCC[C@H]1CC[C@H]([C@@H](O)C2CNCNC2)c2ccccc21 | 0.0 |
| OCC[C@H]1CC[C@@H]([C@H](O)C2CNCNC2)c2ccccc21 | 0.8 |